# Calculated isomers (gas phase, 298.15 K)

## C6H8N2O3 (±0.5 kcal/mol)

{"isomer": "COc1nc(OC(C)=O)c[nH]1", "enthalpy_above_the_lowest_of_these_kcal_per_mol": 0.0}
{"isomer": "NC(=O)[C@@H]1C(=O)N[C@@H]1[C@H]1CO1", "enthalpy_above_the_lowest_of_these_kcal_per_mol": 16.2}
{"isomer": "COC(=O)c1cc(OC)[nH]n1", "enthalpy_above_the_lowest_of_these_kcal_per_mol": 17.6}
{"isomer": "N#C[C@@H]1CCC[C@@H]([N+](=O)[O-])O1", "enthalpy_above_the_lowest_of_these_kcal_per_mol": 69.8}
{"isomer": "N#C[C@@](O)(CC1CC1)[N+](=O)[O-]", "enthalpy_above_the_lowest_of_these_kcal_per_mol": 89.4}
{"isomer": "CC#CCN(C=O)C[N+](=O)[O-]", "enthalpy_above_the_lowest_of_these_kcal_per_mol": 94.9}

## C13H17ClO (±0.2 kcal/mol)

{"isomer": "COc1ccc([C@@H]2CC[C@H](CCl)C2)cc1", "enthalpy_above_the_lowest_of_these_kcal_per_mol": 0.0}
{"isomer": "COc1ccc([C@@H]2CC[C@@H](CCl)C2)cc1", "enthalpy_above_the_lowest_of_these_kcal_per_mol": 0.4}

## C7H12OS2 (±0.2 kcal/mol)

{"isomer": "C1CS[C@@H]2COCS[C@@H]2C1", "enthalpy_above_the_lowest_of_these_kcal_per_mol": 0.0}
{"isomer": "C1CS[C@@H]2COCS[C@H]2C1", "enthalpy_above_the_lowest_of_these_kcal_per_mol": 2.3}